## Bonds broken and formed, computed (gas phase, 298.15 K, bond dissociation enthalpies in kcal/mol, from a machine-learned potential, ±0.5 kcal/mol)

COCC(C)Br + ClCl (chlorine) -> COCC(Br)CCl + Cl (hydrogen chloride); broken C-H in COCC(C)Br 100.4, Cl-Cl in ClCl (chlorine) 57.8; formed C-Cl in COCC(Br)CCl 82.4, H-Cl in Cl (hydrogen chloride) 103.0; ΔH 158.2 - 185.4 = -27.2 kcal/mol

COCCC(Cl)Br + Cl (hydrogen chloride) -> ClCl (chlorine) + COCCCBr; broken Cl-C in COCCC(Cl)Br 81.0, Cl-H in Cl (hydrogen chloride) 103.0; formed Cl-Cl in ClCl (chlorine) 57.8, C-H in COCCCBr 99.5; ΔH 184.0 - 157.3 = 26.7 kcal/mol

COCCCBr + Br (hydrogen bromide) -> COCCC(Br)Br + [H][H] (hydrogen); broken C-H in COCCCBr 99.5, Br-H in Br (hydrogen bromide) 87.2; formed C-Br in COCCC(Br)Br 66.8, H-H in [H][H] (hydrogen) 104.1; ΔH 186.7 - 170.9 = 15.8 kcal/mol

CP(C)C(Br)CF + N (ammonia) -> NF + CC(Br)P(C)C; broken F-C in CP(C)C(Br)CF 109.1, N-H in N (ammonia) 107.2; formed F-N in NF 69.7, C-H in CC(Br)P(C)C 99.6; ΔH 216.3 - 169.3 = 47.0 kcal/mol

CP(C)CCBr + F (hydrogen fluoride) -> CP(C)C(F)CBr + [H][H] (hydrogen); broken C-H in CP(C)CCBr 93.1, F-H in F (hydrogen fluoride) 136.3; formed C-F in CP(C)C(F)CBr 103.7, H-H in [H][H] (hydrogen) 104.1; ΔH 229.4 - 207.8 = 21.6 kcal/mol

N#CCC(Br)CCl + N (ammonia) -> NCl + CC(Br)CC#N; broken Cl-C in N#CCC(Br)CCl 82.2, N-H in N (ammonia) 107.2; formed Cl-N in NCl 61.3, C-H in CC(Br)CC#N 100.6; ΔH 189.4 - 161.9 = 27.5 kcal/mol